Conformers, calculated (gas phase, atoms numbered as in the SMILES, hydrogens last, ±0.1 kcal/mol)

**C1CC[C@@H]2CNCCC[C@@H]2C1**

conformer  shape                                 energy above the lowest (kcal/mol)
1          C5 on C4 equatorial; C9 on C10 axial  0.00
2          C5 on C4 equatorial; C9 on C10 axial  0.24
3          C5 on C4 axial; C9 on C10 equatorial  1.29
4          C5 on C4 axial; C9 on C10 equatorial  2.39
5          differs in other angles               3.60

**CP(C)c1onc2c1C[C@@H](Br)CN[C@@](Br)(P(C)C)C2**

conformer  shape                                   energy above the lowest (kcal/mol)
1          C1-P2-C4-O5 63°; N13-C14-P16-C17 -53°   0.00
2          C1-P2-C4-O5 66°; N13-C14-P16-C17 64°    0.07
3          C1-P2-C4-O5 63°; N13-C14-P16-C17 -175°  0.66
4          C1-P2-C4-O5 50°; N13-C14-P16-C17 -48°   1.76
5          C1-P2-C4-O5 44°; N13-C14-P16-C17 -167°  1.96

**O=C/C(CC(F)(F)F)=N\O**

conformer  shape                                                                                                    energy above the lowest (kcal/mol)
1          O1-C2-C3-C4 10°; C2-C3-C4-C5 88°; C3-C4-C5-F6 64°; C3-N9-O10-H14 -179°                                   0.00
2          O1-C2-C3-C4 178°; C2-C3-C4-C5 -76°; C3-C4-C5-F6 178°; C3-N9-O10-H14 1°; hydrogen bond O10-H···O1 1.70 Å  1.03

**CCO[C@@H]1CCCC[C@@H]2CCCC[C@@H]21**

conformer  shape                                energy above the lowest (kcal/mol)
1          C1-C2-O3-C4 -179°; C2-O3-C4-C5 -72°  0.00
2          C1-C2-O3-C4 173°; C2-O3-C4-C5 -165°  1.59
3          C1-C2-O3-C4 -179°; C2-O3-C4-C5 -79°  1.71
4          C1-C2-O3-C4 73°; C2-O3-C4-C5 -109°   2.07
5          C1-C2-O3-C4 -179°; C2-O3-C4-C5 -75°  2.40

**C=CCC(=O)NCC#N**

conformer  shape                                                                    energy above the lowest (kcal/mol)
1          C1-C2-C3-C4 112°; C2-C3-C4-O5 149°; C3-C4-N6-C7 178°; C4-N6-C7-C8 -116°  0.00
2          C1-C2-C3-C4 109°; C2-C3-C4-O5 154°; C3-C4-N6-C7 -174°; C4-N6-C7-C8 109°  0.01
3          C1-C2-C3-C4 125°; C2-C3-C4-O5 62°; C3-C4-N6-C7 180°; C4-N6-C7-C8 120°    1.07
4          C1-C2-C3-C4 128°; C2-C3-C4-O5 45°; C3-C4-N6-C7 -173°; C4-N6-C7-C8 99°    1.12

**COc1cccc([N+](=O)[O-])n1**

conformer  shape                               energy above the lowest (kcal/mol)
1          C1-O2-C3-C4 180°; C6-C7-N8-O9 180°  0.00
2          C1-O2-C3-C4 1°; C6-C7-N8-O9 180°    4.85